## Calculated conformers of Br[C@H]1CC[C@H]1[C@H]1CO1 (gas phase, atoms numbered as in the SMILES, hydrogens last, machine-learned potential, ±0.1 kcal/mol)

conformer: shape, ΔE (kcal/mol)
1: C4-C5-C6-C7 -47°, 0.00
2: C4-C5-C6-C7 -157°, 0.38
3: C4-C5-C6-C7 -158°, 1.38
4: C4-C5-C6-C7 86°, 4.17